Geometry of CCc1c(C(N)=O)cc([C@@H](C)[C@H](SC)B(O)O)c2onnc12, C13H18BN3O4S (computed, gas phase, Å, at the energy minimum):

40
C13H18BN3O4S
C 3.4475 3.0262 1.1946
C 1.9511 3.1761 0.9210
C 1.3362 1.8830 0.4640
C 1.1155 0.7641 1.2691
C 1.4283 0.8187 2.7347
N 1.9691 -0.3224 3.2496
O 1.1929 1.7897 3.4286
C 0.5608 -0.4284 0.7484
C 0.1861 -0.5949 -0.5764
C -0.5197 -1.8035 -1.1300
C -0.3045 -3.0566 -0.2931
C -2.0236 -1.4972 -1.3251
S -2.8969 -1.0895 0.2176
C -2.8188 0.7132 0.2330
B -2.8017 -2.6452 -2.1061
O -2.1166 -3.3443 -3.0517
O -4.1148 -2.9171 -1.8974
C 0.4331 0.5247 -1.3719
O 0.1769 0.6790 -2.6738
N 0.6253 2.0512 -2.9831
N 1.0667 2.5749 -1.9496
C 0.9846 1.6953 -0.8758
H 3.8718 3.9785 1.5079
H 3.9753 2.6950 0.3007
H 3.6283 2.3029 1.9884
H 1.7961 3.9199 0.1409
H 1.4464 3.5122 1.8227
H 2.2592 -0.2940 4.2106
H 2.3673 -1.0180 2.6477
H 0.3757 -1.2399 1.4388
H -0.1240 -1.9872 -2.1326
H -0.7937 -2.9723 0.6774
H 0.7575 -3.2387 -0.1304
H -0.7188 -3.9210 -0.8097
H -2.1129 -0.6092 -1.9620
H -3.4280 1.0420 1.0717
H -3.2321 1.1187 -0.6879
H -1.7993 1.0624 0.3765
H -2.6795 -3.9792 -3.5007
H -4.4667 -2.3688 -1.1866

Rotational constants (GHz): 0.428, 0.174, 0.149